**Computed conformers (gas phase, atoms numbered as in the SMILES, hydrogens last, ±0.1 kcal/mol)**

CC(=O)[C@@H]1CCCC[C@@H](N)[C@@](/C=N/O)(C(F)F)[C@H]1CN

conformer	shape	energy above the lowest (kcal/mol)
1	C1-C2-C4-C5 -77°; C8-C9-N10-H34 -38°; C9-C11-C12-N13 17°; C12-N13-O14-H37 -178°; C9-C11-C15-F16 -51°	0.00
2	C1-C2-C4-C5 -104°; C8-C9-N10-H34 -170°; C9-C11-C12-N13 69°; C12-N13-O14-H37 -178°; C9-C11-C15-F16 -163°; hydrogen bond N20-H···O3 2.13 Å	0.05
3	C1-C2-C4-C5 -88°; C8-C9-N10-H34 -53°; C9-C11-C12-N13 105°; C12-N13-O14-H37 -177°; C9-C11-C15-F16 61°	0.27
4	C1-C2-C4-C5 34°; C8-C9-N10-H34 77°; C9-C11-C12-N13 -98°; C12-N13-O14-H37 178°; C9-C11-C15-F16 -52°	1.12
5	C1-C2-C4-C5 71°; C8-C9-N10-H34 40°; C9-C11-C12-N13 18°; C12-N13-O14-H37 -178°; C9-C11-C15-F16 -61°	2.83

CC(=O)[C@@H]1CCCC[C@@H](N)[C@@](/C=N\O)(C(F)F)[C@@H]1CN

conformer	shape	energy above the lowest (kcal/mol)
1	C1-C2-C4-C5 -152°; C8-C9-N10-H34 -46°; C9-C11-C12-N13 50°; C12-N13-O14-H37 179°; C9-C11-C15-F16 71°; hydrogen bond N20-H···O3 2.26 Å	0.00
2	C1-C2-C4-C5 -157°; C8-C9-N10-H34 -57°; C9-C11-C12-N13 173°; C12-N13-O14-H37 178°; C9-C11-C15-F16 -60°; hydrogen bond N20-H···O3 2.29 Å	3.77
3	C1-C2-C4-C5 -154°; C8-C9-N10-H34 -41°; C9-C11-C12-N13 147°; C12-N13-O14-H37 -177°; C9-C11-C15-F16 -60°	5.02
4	C1-C2-C4-C5 -147°; C8-C9-N10-H34 70°; C9-C11-C12-N13 -37°; C12-N13-O14-H37 177°; C9-C11-C15-F16 -61°; hydrogen bond N10-H···O14 2.13 Å; hydrogen bond N20-H···O14 2.06 Å	5.21
5	C1-C2-C4-C5 -158°; C8-C9-N10-H34 -44°; C9-C11-C12-N13 36°; C12-N13-O14-H37 180°; C9-C11-C15-F16 -47°	5.64

CC(=O)[C@@H]1CCCC[C@@H](N)[C@](/C=N/O)(C(F)F)[C@@H]1CN

conformer	shape	energy above the lowest (kcal/mol)
1	C1-C2-C4-C5 -115°; C8-C9-N10-H34 -55°; C9-C11-C12-N13 98°; C12-N13-O14-H37 -180°; C9-C11-C15-F16 -167°	0.00
2	C1-C2-C4-C5 -154°; C8-C9-N10-H34 -155°; C9-C11-C12-N13 155°; C12-N13-O14-H37 -179°; C9-C11-C15-F16 -166°; hydrogen bond N20-H···O3 2.24 Å	0.26
3	C1-C2-C4-C5 -51°; C8-C9-N10-H34 63°; C9-C11-C12-N13 147°; C12-N13-O14-H37 -179°; C9-C11-C15-F16 -40°; hydrogen bond N20-H···O3 2.28 Å	0.37
4	C1-C2-C4-C5 -165°; C8-C9-N10-H34 -76°; C9-C11-C12-N13 93°; C12-N13-O14-H37 -179°; C9-C11-C15-F16 -179°	2.72
5	C1-C2-C4-C5 -53°; C8-C9-N10-H34 -150°; C9-C11-C12-N13 149°; C12-N13-O14-H37 -177°; C9-C11-C15-F16 -166°	3.38

CC(=O)[C@@H]1CCCC[C@@H](N)[C@](/C=N\O)(C(F)F)[C@@H]1CN

conformer	shape	energy above the lowest (kcal/mol)
1	C1-C2-C4-C5 -164°; C8-C9-N10-H34 -49°; C9-C11-C12-N13 -35°; C12-N13-O14-H37 -7°; C9-C11-C15-F16 79°; hydrogen bond O14-H···N10 1.71 Å	0.00
2	C1-C2-C4-C5 -81°; C8-C9-N10-H34 -167°; C9-C11-C12-N13 167°; C12-N13-O14-H37 174°; C9-C11-C15-F16 80°	0.69
3	C1-C2-C4-C5 -85°; C8-C9-N10-H34 62°; C9-C11-C12-N13 59°; C12-N13-O14-H37 179°; C9-C11-C15-F16 59°	0.92
4	C1-C2-C4-C5 -76°; C8-C9-N10-H34 -51°; C9-C11-C12-N13 156°; C12-N13-O14-H37 175°; C9-C11-C15-F16 -163°; hydrogen bond N20-H···O3 2.14 Å	2.02

CP(C)[C@@H](O)Cc1ccnnn1

conformer	shape	energy above the lowest (kcal/mol)
1	C1-P2-C4-O5 52°; P2-C4-O5-H20 -177°; P2-C4-C6-C7 167°; C4-C6-C7-C8 -150°; hydrogen bond O5-H···N12 2.04 Å	0.00
2	C1-P2-C4-O5 59°; P2-C4-O5-H20 90°; P2-C4-C6-C7 -62°; C4-C6-C7-C8 120°; hydrogen bond O5-H···N12 2.03 Å	0.07
3	C1-P2-C4-O5 165°; P2-C4-O5-H20 81°; P2-C4-C6-C7 -55°; C4-C6-C7-C8 126°; hydrogen bond O5-H···N12 2.01 Å	0.78
4	C1-P2-C4-O5 163°; P2-C4-O5-H20 -179°; P2-C4-C6-C7 172°; C4-C6-C7-C8 -153°; hydrogen bond O5-H···N12 2.05 Å	1.21
5	C1-P2-C4-O5 50°; P2-C4-O5-H20 -71°; P2-C4-C6-C7 171°; C4-C6-C7-C8 92°	2.02

COCCC(OC)(OC)C(C)=O

conformer	shape	energy above the lowest (kcal/mol)
1	C1-O2-C3-C4 161°; O2-C3-C4-C5 -79°; C3-C4-C5-O6 -77°; C4-C5-O6-C7 -179°; C4-C5-O8-C9 57°	0.00
2	C1-O2-C3-C4 -180°; O2-C3-C4-C5 175°; C3-C4-C5-O6 -65°; C4-C5-O6-C7 179°; C4-C5-O8-C9 58°	1.58
3	C1-O2-C3-C4 -179°; O2-C3-C4-C5 -177°; C3-C4-C5-O6 54°; C4-C5-O6-C7 59°; C4-C5-O8-C9 174°	1.74
4	C1-O2-C3-C4 180°; O2-C3-C4-C5 180°; C3-C4-C5-O6 50°; C4-C5-O6-C7 60°; C4-C5-O8-C9 48°	2.66